**Geometry (calculated, gas phase, Å, at the energy minimum)**

39
C11H18BN5O3S
C -2.066 1.303 -1.625
H 2.404 0.536 3.552
H 0.262 3.739 -1.380
C 0.391 2.487 1.022
C 1.041 -1.077 3.111
O 0.790 1.465 1.869
H -0.505 -0.655 0.889
H 3.098 -0.766 2.571
N -3.872 -0.466 -2.622
H 1.190 2.736 0.313
H -3.244 0.224 -4.437
H 0.175 -0.458 3.375
N 0.764 -1.980 1.997
H 2.718 1.237 1.168
C 2.204 -0.166 2.744
C 1.872 0.615 1.480
N -0.175 -1.884 -1.629
S 1.337 0.400 -1.243
H 2.440 -1.036 0.293
H 0.978 -3.019 -0.335
N -3.753 -0.374 -1.295
C 0.894 -1.112 -2.184
C 1.554 -0.397 0.372
H 0.154 3.346 1.647
B -0.963 2.251 -1.001
H 0.639 -0.761 -3.181
O -0.391 3.181 -1.803
H -0.740 -2.975 0.039
C -2.875 0.496 -0.810
N -2.198 1.211 -2.950
H -1.046 -1.371 -1.658
H 1.787 -1.735 -2.242
H -2.801 0.545 0.267
H 1.304 -1.679 3.979
H 0.034 -2.632 2.256
C 0.383 -1.293 0.767
C 0.104 -2.365 -0.287
C -3.108 0.326 -3.369
O -0.781 2.104 0.342
SMILES: OB(OCO[C@H]1CCN[C@@H]2CNCS[C@H]21)c1cnncn1

29
C8H11BN6O3
O -2.918 0.354 2.903
C 3.222 1.440 -1.839
N -5.803 -0.125 -0.105
C 1.099 0.224 0.881
C 2.452 0.901 -0.686
O -1.575 -0.901 1.413
C -0.466 -0.781 2.270
C 2.392 -0.446 -0.635
N -3.933 -0.967 -0.525
H 1.388 2.290 0.593
H -3.805 0.711 2.987
H 0.145 -1.666 2.131
H 3.810 -1.889 -1.440
H 2.467 -1.490 -2.503
H 4.060 0.101 -3.380
N 1.587 1.353 0.296
O 0.274 0.374 1.939
H -0.778 -0.638 3.299
H -6.764 0.141 -0.239
H 4.941 0.126 -1.860
H 3.937 2.224 -1.589
C -3.932 -0.387 0.707
N 1.535 -0.889 0.361
H 2.562 1.830 -2.618
N -5.120 0.154 0.986
B -2.745 -0.303 1.727
C 3.148 -1.083 -1.752
N -5.124 -0.792 -1.024
C 3.945 0.136 -2.299
SMILES: OB(OCOc1nc2c([nH]1)CCC2)c1nn[nH]n1

32
C8H13BN4O4S2
O -0.195 -1.776 -1.365
O 0.414 -1.540 1.263
O -1.735 0.097 -1.605
H 1.914 -2.952 1.187
C -1.985 0.044 -4.417
C 1.202 1.958 1.565
C -2.124 0.221 -0.250
H 2.310 -1.380 0.440
O -3.029 1.541 -5.462
H -3.191 0.430 -0.238
N -3.328 -0.070 -4.076
H 1.522 2.723 0.862
C 0.286 0.917 0.920
C 0.312 -0.264 1.902
H 0.674 2.453 2.384
N 2.344 -1.379 2.522
N -3.947 0.824 -4.691
N -1.794 1.018 -5.257
S -1.349 1.604 0.594
H -1.938 -0.702 0.301
C 1.822 -1.876 1.282
S -0.729 -1.041 -3.891
H 2.986 0.769 1.296
H 0.728 0.597 -0.028
C 2.342 1.102 2.112
H 2.092 -2.023 3.260
H 2.966 1.619 2.836
B -0.922 -0.887 -2.063
H -0.582 -0.279 2.523
H -0.135 -1.672 -0.397
H 1.436 0.037 3.774
C 1.634 -0.115 2.716
SMILES: OB(OCS[C@H]1CC[C@@H]2NCO[C@@H]21)Sc1nnon1

13
C5H4ClNOS
H 3.094 -1.003 0.217
O -1.988 1.126 -0.367
N 0.995 -0.750 0.287
C 0.137 0.160 -0.090
Cl -3.576 -1.093 0.873
H 3.265 1.355 -0.984
C -1.866 -1.016 0.674
C 2.374 0.853 -0.649
S 0.826 1.546 -0.851
H -1.290 -1.851 1.031
C 2.266 -0.358 -0.030
H -2.928 0.978 -0.209
C -1.307 0.053 0.097
SMILES: O/C(=C\Cl)c1nccs1

20
C5H3ClF5N5O
F -1.966 -1.258 -3.450
C -0.390 -1.894 -1.867
F -1.044 2.126 3.202
N 0.578 -0.837 -0.423
C 0.244 1.213 0.783
N -0.501 -0.765 -1.180
C 0.965 0.120 0.541
H 2.454 -1.010 0.871
F 0.319 3.787 3.181
Cl -2.671 -3.297 -2.126
N 0.692 2.179 1.687
N 1.308 -1.925 -0.618
H 1.472 1.898 2.262
H -0.667 1.405 0.243
O 2.124 -0.154 1.175
C -0.278 2.892 2.405
C -1.405 -2.327 -2.880
F -1.109 3.515 1.573
N 0.694 -2.618 -1.545
F -0.820 -3.049 -3.834
SMILES: O/C(=C\NC(F)(F)F)n1nnc(C(F)(F)Cl)n1

45
C18H24BrNO
H 0.981 -2.723 -2.633
C -2.276 -1.578 -2.696
H -0.688 1.426 1.809
H -3.088 0.029 -1.796
N -2.180 -0.414 -1.840
C -1.753 -0.791 -0.481
C 0.121 -2.263 -2.144
H 1.614 -1.096 -1.123
C 0.589 -0.970 -1.473
H -3.670 -0.391 0.393
C 1.902 1.450 2.874
C 2.034 0.477 1.880
H -0.230 -2.985 -1.403
C -0.254 -0.445 -0.281
H 1.125 1.342 3.619
C -2.459 1.401 0.593
C -2.628 -0.114 0.572
H -1.878 -1.868 -0.360
C 3.902 1.727 0.971
H -0.466 1.429 -1.231
C 2.744 2.556 2.907
H -3.086 1.832 1.375
H 2.620 3.303 3.678
C -0.130 1.087 -0.249
H -2.798 -2.409 -2.211
O -0.370 -2.338 1.171
C 3.059 0.622 0.942
H -2.795 1.830 -0.355
Br -3.439 -1.126 -4.203
H 0.911 1.384 -0.150
H 4.684 1.825 0.231
H 3.193 -0.138 0.185
C 0.240 -1.115 0.992
C -0.994 1.754 0.813
H 0.038 -2.767 1.928
H -0.848 2.835 0.776
H 4.399 3.560 1.974
H 0.613 -0.185 -2.231
H 1.304 -1.375 2.740
C 1.159 -0.715 1.887
H -0.567 -1.267 -3.918
H -1.088 -2.945 -3.804
H -2.356 -0.519 1.549
C -0.933 -2.031 -3.230
C 3.743 2.701 1.951
SMILES: O/C(=C/c1ccccc1)[C@]12CCCC[C@H]1N[C@@H](Br)CCC2